Enthalpies of isomers, computed (isolated molecules, 298.15 K)

C12H10ClNO (±3 kJ/mol):

isomer	relative enthalpy (kJ/mol)
N#Cc1ccc([C@H]2CC[C@@H](Cl)C2=O)cc1	0
N#C[C@H]1CC[C@@H](c2ccc(Cl)cc2)C1=O	9
N#CC[C@H](C=O)/C=C/c1ccc(Cl)cc1	77
Clc1ccc(/C=N/Cc2ccco2)cc1	93
Clc1ccc(C/N=C/c2ccco2)cc1	98
CC#C[C@H]1C(=O)N[C@H]1c1ccc(Cl)cc1	158
CC#C[C@H]1NC(=O)[C@@H]1c1ccc(Cl)cc1	161
C=C[C@H](O/C=C\Cl)c1ccc(C#N)cc1	165
C#CC[C@H]1C(=O)N[C@@H]1c1ccc(Cl)cc1	167
C#CC[C@H]1NC(=O)[C@H]1c1ccc(Cl)cc1	167
C=CO[C@H](C#N)/C=C/c1ccc(Cl)cc1	167
C=C[C@H](C#N)O/C=C/c1ccc(Cl)cc1	172

C3H9BO5S (±1.9 kJ/mol):

isomer	relative enthalpy (kJ/mol)
CS(=O)(=O)OCCB(O)O	0
CS(=O)(=O)C[C@H](O)B(O)O	7
C[S@](=O)C(O)(O)CB(O)O	9

C6H10O4S (±0.9 kJ/mol):

isomer	relative enthalpy (kJ/mol)
C[S@](=O)C[C@@H](C(=O)O)[C@@H]1CO1	0
C[S@](=O)C[C@@H](C(=O)O)[C@H]1CO1	2
C[S@](=O)C[C@H](C(=O)O)[C@H]1CO1	3
C[S@](=O)C[C@H](C(=O)O)[C@@H]1CO1	4